## Calculated reaction enthalpies from bond strengths (isolated molecules, 298.15 K, bond dissociation enthalpies in kJ/mol, ±2 kJ/mol)

O=Cc1cc(C(=O)O)on1 + OO -> O=CO + O=C(O)c1cc(O)no1; broken C-C in O=Cc1cc(C(=O)O)on1 422.2, O-O in OO 209.5; formed C-O in O=CO 456.8, C-O in O=C(O)c1cc(O)no1 493.2; ΔH 631.7 - 950.0 = -318.3 kJ/mol